Computed isomers (isolated molecules, 298.15 K)

**C7H9NO3 (±0.02 eV)**

isomer                     enthalpy above the lowest of these (eV)
C#C[C@@H](CC(=O)O)C(=O)NC  1.198
COC(=O)C[C@@H](C#N)C(C)=O  0.549
CC(=O)C[C@@H](CC#N)C(=O)O  0.000

**C14H21N3O3S (±0.013 eV)**

isomer                                           enthalpy above the lowest of these (eV)
CC(C)[C@@]1(S(N)(=O)=O)CCN[C@H]1C(=O)Nc1ccccc1   0.004
CC(C)[C@@]1(S(N)(=O)=O)CCN[C@@H]1C(=O)Nc1ccccc1  0.000

**C8H8O2 (±0.009 eV)**

isomer                enthalpy above the lowest of these (eV)
C#C/C=C\C(=C)C(=O)OC  0.036
C#C/C=C/C(=C)C(=O)OC  0.000

**C11H14 (±0.009 eV)**

isomer              enthalpy above the lowest of these (eV)
CC(C)/C=C\c1ccccc1  0.085
CC(C)/C=C/c1ccccc1  0.000

**C8H9NO5S (±0.011 eV)**

isomer                         enthalpy above the lowest of these (eV)
CS(=O)(=O)/C=N\OC(=O)Cc1ccco1  0.045
CS(=O)(=O)/C=N/OC(=O)Cc1ccco1  0.000

**C15H19N5O3 (±0.014 eV)**

isomer                                                                enthalpy above the lowest of these (eV)
CO[C@@H]1CC[C@@]23CCN[C@@]2(C#Cn2cnnc2)[C@@H]([N+](=O)[O-])C[C@H]13   2.575
CO[C@@H]1CC[C@@]23CCN[C@@]2(C#Cn2cnnc2)[C@@H]([N+](=O)[O-])C[C@@H]13  0.792
CO[C@@H]1CC[C@@]23CCN[C@]2(C#Cn2cnnc2)[C@@H]([N+](=O)[O-])C[C@@H]13   0.101
CO[C@@H]1CC[C@]23CCN[C@@]2(C#Cn2cnnc2)[C@@H]([N+](=O)[O-])C[C@H]13    0.000

**C5H3F3N4O3 (±0.03 eV)**

isomer                                enthalpy above the lowest of these (eV)
O=[N+]([O-])c1cc(NO)nnc1C(F)(F)F      4.494
O=[N+]([O-])c1n[nH]nc1/C=C/OC(F)(F)F  3.134
NC(=O)c1onnc1NC(=O)C(F)(F)F           0.000

**C10H13NO2 (±0.01 eV)**

isomer                enthalpy above the lowest of these (eV)
OCC/C=C(/O)Cc1ccncc1  0.160
OCC/C=C(\O)Cc1ccncc1  0.000